**Enthalpies of homolysis (calculated, gas phase, 298.15 K, some bonds left out, from a machine-learned potential, ±0.4 kcal/mol)**

CN(C)CO:

bond: radicals formed, enthalpy of homolysis (kcal/mol)
C-N: methyl radical ([CH3]) + C[N]CO, 79.3
C-N: C[N]C + [CH2]O, 80.8
C-O: [CH2]N(C)C + hydroxyl radical ([OH]), 90.2
C-H: [CH2]N(C)CO + hydrogen atom ([H]), 91.8
C-H: CN(C)[CH]O + hydrogen atom ([H]), 93.7
O-H: CN(C)C[O] + hydrogen atom ([H]), 104.8

CS(=O)(=O)CO:

C-S: methyl radical ([CH3]) + O=[S](=O)CO, 72.1
C-S: C[S](=O)=O + [CH2]O, 68.9
C-O: [CH2]S(C)(=O)=O + hydroxyl radical ([OH]), 97.1
C-H: [CH2]S(=O)(=O)CO + hydrogen atom ([H]), 104.8
C-H: CS(=O)(=O)[CH]O + hydrogen atom ([H]), 93.9
O-H: CS(=O)(=O)C[O] + hydrogen atom ([H]), 109.6

CS(=O)CO:

C-S: methyl radical ([CH3]) + O=[S]CO, 57.0
C-S: C[S]=O + [CH2]O, 53.0
C-O: [CH2]S(C)=O + hydroxyl radical ([OH]), 96.0
C-H: [CH2]S(=O)CO + hydrogen atom ([H]), 102.5
C-H: CS(=O)[CH]O + hydrogen atom ([H]), 93.3

CSCO:

C-S: methyl radical ([CH3]) + OC[S], 74.3
C-S: C[S] + [CH2]O, 71.5
C-O: [CH2]SC + hydroxyl radical ([OH]), 88.1
C-H: [CH2]SCO + hydrogen atom ([H]), 94.8
C-H: CS[CH]O + hydrogen atom ([H]), 93.0
O-H: CSC[O] + hydrogen atom ([H]), 104.6

C[Si](C)(C)CO:

C-Si: methyl radical ([CH3]) + C[Si](C)CO, 92.9
C-Si: C[Si](C)C + [CH2]O, 83.0
C-O: [CH2][Si](C)(C)C + hydroxyl radical ([OH]), 87.2
C-H: [CH2][Si](C)(C)CO + hydrogen atom ([H]), 101.1
C-H: C[Si](C)(C)[CH]O + hydrogen atom ([H]), 90.2
O-H: C[Si](C)(C)C[O] + hydrogen atom ([H]), 94.7

N#CCO:

C-C: [C]#N + [CH2]O, 113.4
C-O: [CH2]C#N + hydroxyl radical ([OH]), 83.3
C-H: N#C[CH]O + hydrogen atom ([H]), 86.7
O-H: N#CC[O] + hydrogen atom ([H]), 107.3

O=[N+]([O-])CO:

C-O: [CH2][N+](=O)[O-] + hydroxyl radical ([OH]), 96.5
C-H: O=[N+]([O-])[CH]O + hydrogen atom ([H]), 87.0
O-H: [O]C[N+](=O)[O-] + hydrogen atom ([H]), 108.4
C-N: O=[N+][O-] + [CH2]O, 60.2

OCB(O)O:

C-O: hydroxyl radical ([OH]) + [CH2]B(O)O, 89.4
C-B: [CH2]O + O[B]O, 100.1
B-O: O[B]CO + hydroxyl radical ([OH]), 151.6
O-H: [O]CB(O)O + hydrogen atom ([H]), 102.9
C-H: O[CH]B(O)O + hydrogen atom ([H]), 86.6
O-H: [O]B(O)CO + hydrogen atom ([H]), 116.1